Conformers, computed (isolated molecules, atoms numbered as in the SMILES, hydrogens last, from a machine-learned potential, ±0.004 eV):

c1cc2c(s1)C[C@@H](Cc1cc3ccc4nscc4c3cn1)CC2:

conformer  shape                                  energy above the lowest (eV)
1          C6-C7-C8-C9 -65°; C7-C8-C9-C10 109°    0.000
2          C6-C7-C8-C9 -58°; C7-C8-C9-C10 114°    0.003
3          C6-C7-C8-C9 -171°; C7-C8-C9-C10 -111°  0.005
4          C6-C7-C8-C9 -59°; C7-C8-C9-C10 -76°    0.029

C1CCCC(CC[C@@H]2CCCCCSC2)CC1:

conformer  shape                                                  energy above the lowest (eV)
1          C4-C5-C6-C7 -178°; C5-C6-C7-C8 55°; C6-C7-C8-C9 -177°  0.000
2          C4-C5-C6-C7 -59°; C5-C6-C7-C8 102°; C6-C7-C8-C9 -161°  0.073
3          C4-C5-C6-C7 57°; C5-C6-C7-C8 174°; C6-C7-C8-C9 -171°   0.074
4          C4-C5-C6-C7 56°; C5-C6-C7-C8 179°; C6-C7-C8-C9 64°     0.081
5          C4-C5-C6-C7 -63°; C5-C6-C7-C8 -58°; C6-C7-C8-C9 -67°   0.115

COC[C@@H](C#N)CC(C)(C)C:

conformer  shape                                                                    energy above the lowest (eV)
1          C1-O2-C3-C4 179°; O2-C3-C4-C5 170°; C3-C4-C7-C8 160°; C4-C7-C8-C9 59°    0.000
2          C1-O2-C3-C4 -75°; O2-C3-C4-C5 176°; C3-C4-C7-C8 156°; C4-C7-C8-C9 177°   0.031
3          C1-O2-C3-C4 -174°; O2-C3-C4-C5 61°; C3-C4-C7-C8 159°; C4-C7-C8-C9 -63°   0.039
4          C1-O2-C3-C4 176°; O2-C3-C4-C5 -68°; C3-C4-C7-C8 156°; C4-C7-C8-C9 57°    0.040
5          C1-O2-C3-C4 -176°; O2-C3-C4-C5 66°; C3-C4-C7-C8 103°; C4-C7-C8-C9 -176°  0.073

CSCSSCCl:

conformer  shape                                                                   energy above the lowest (eV)
1          C1-S2-C3-S4 76°; S2-C3-S4-S5 -165°; C3-S4-S5-C6 93°; S4-S5-C6-Cl7 -72°  0.000
2          C1-S2-C3-S4 62°; S2-C3-S4-S5 67°; C3-S4-S5-C6 -89°; S4-S5-C6-Cl7 -65°   0.002
3          C1-S2-C3-S4 -74°; S2-C3-S4-S5 164°; C3-S4-S5-C6 89°; S4-S5-C6-Cl7 -74°  0.006
4          C1-S2-C3-S4 66°; S2-C3-S4-S5 65°; C3-S4-S5-C6 93°; S4-S5-C6-Cl7 -74°    0.023
5          C1-S2-C3-S4 66°; S2-C3-S4-S5 -106°; C3-S4-S5-C6 -90°; S4-S5-C6-Cl7 74°  0.049